Calculated positions (Å), relaxed molecules. Atoms in the order of the SMILES, hydrogens last

21
C9H8FNO2
O -4.067 2.126 0.455
N -3.122 2.596 -0.162
O -3.125 3.680 -0.732
C -1.883 1.843 -0.250
C -1.781 0.655 0.346
C -0.601 -0.205 0.340
C -0.675 -1.432 0.998
C 0.421 -2.288 1.019
C 1.597 -1.922 0.384
C 1.684 -0.694 -0.279
C 2.973 -0.323 -0.955
F 2.866 0.897 -1.594
C 0.593 0.156 -0.299
H -1.137 2.362 -0.826
H -2.654 0.300 0.880
H -1.595 -1.715 1.492
H 0.354 -3.237 1.530
H 2.450 -2.587 0.399
H 3.783 -0.245 -0.228
H 3.243 -1.066 -1.705
H 0.679 1.100 -0.815

Bonds of each atom but hydrogen, with their lengths:
O1: N2 1.223
N2: O1 1.223, O3 1.225, C4 1.453
O3: N2 1.225
C4: N2 1.453, C5 1.333, H14 1.076
C5: C4 1.333, C6 1.460, H15 1.083
C6: C5 1.460, C7 1.394, C13 1.402
C7: C6 1.394, C8 1.391, H16 1.082
C8: C7 1.391, C9 1.386, H17 1.080
C9: C8 1.386, C10 1.398, H18 1.082
C10: C9 1.398, C11 1.502, C13 1.383
C11: C10 1.502, F12 1.381, H19 1.091, H20 1.090
F12: C11 1.381
C13: C6 1.402, C10 1.383, H21 1.079

Double bonds: O1=N2, C4=C5
Aromatic bonds: C6:C7, C6:C13, C7:C8, C8:C9, C9:C10, C10:C13

SMILES: O=[N+]([O-])/C=C/c1cccc(CF)c1


24
C6H15NOS
C 2.304 -1.729 -0.979
N 1.528 -0.607 -0.484
C 2.390 0.548 -0.307
C 0.430 -0.319 -1.397
C -0.571 0.682 -0.837
C -1.118 0.234 0.507
S -2.373 1.395 1.070
C -2.860 0.463 2.525
O -3.500 1.305 0.108
H 1.663 -2.604 -1.077
H 2.759 -1.521 -1.960
H 3.102 -1.961 -0.275
H 1.837 1.375 0.135
H 2.824 0.891 -1.259
H 3.204 0.288 0.368
H 0.808 0.049 -2.366
H -0.088 -1.260 -1.591
H -1.397 0.783 -1.542
H -0.118 1.670 -0.742
H -1.598 -0.745 0.429
H -0.334 0.188 1.264
H -2.019 0.392 3.210
H -3.195 -0.524 2.209
H -3.678 1.005 2.991

Bonds of each atom but hydrogen, with their lengths:
C1: N2 1.451, H10 1.089, H11 1.101, H12 1.089
N2: C1 1.451, C3 1.452, C4 1.457
C3: N2 1.452, H13 1.089, H14 1.101, H15 1.089
C4: N2 1.457, C5 1.522, H16 1.103, H17 1.092
C5: C4 1.522, C6 1.519, H18 1.091, H19 1.091
C6: C5 1.519, S7 1.800, H20 1.093, H21 1.091
S7: C6 1.800, C8 1.795, O9 1.484
C8: S7 1.795, H22 1.087, H23 1.089, H24 1.086
O9: S7 1.484

Double bond: S7=O9

SMILES: CN(C)CCC[S@](C)=O